Proton affinities (calculated, isolated molecules, 298.15 K, from a machine-learned potential, ±0.4 kcal/mol):

C=COCC(C)=O:

ion formed: atom | proton affinity (kcal/mol)
C=C[OH+]CC(C)=O: O | 192.1

C=COCC(F)(F)F:

C=C[OH+]CC(F)(F)F: O | 171.8

C=COCC1CCC1:

C=C[OH+]CC1CCC1: O | 189.0

C=COCC=O:

C=COCC=[OH+]: O | 188.7
C=C[OH+]CC=O: O | 185.5

C=COCCCl:

C=C[OH+]CCCl: O | 185.2

C=COCCO:

C=C[OH+]CCO: O | 191.3
C=COCC[OH2+]: O | 189.4

C=COCCc1ccccc1:

C=C[OH+]CCc1ccccc1: O | 194.3

C=COCN:

C=COC[NH3+]: N | 208.8